Enthalpies of isomers (calculated, isolated molecules, 298.15 K, ±0.3 kcal/mol)

C11H16N4O

isomer	enthalpy above the lowest of these (kcal/mol)
c1cc2c(cn1)[C@H]1NCNC[C@H]1CNCO2	2.9
c1cc2c(cn1)[C@H]1NCNC[C@@H]1CNCO2	0.0

C13H22N4O

isomer	enthalpy above the lowest of these (kcal/mol)
C=C[C@@H]1CC[C@@](C)(CN(CN)c2conn2)CC1	0.0
C=C[C@@H]1CC[C@](C)(CN(CN)c2conn2)CC1	1.0

C3H5BrN2O

isomer	enthalpy above the lowest of these (kcal/mol)
C=CNC(=O)NBr	20.9
N#CC[C@](N)(O)Br	3.2
N/C=N\C(=O)CBr	0.0
NC(=O)/C=N/CBr	4.9
NC(=O)C/N=C\Br	0.9
N#C[C@](N)(O)CBr	10.7